**Computed conformers (gas phase, atoms numbered as in the SMILES, hydrogens last, from a machine-learned potential, ±0.4 kJ/mol)**

**O=C(O)C#CCC(F)(F)F**

conformer: shape | energy above the lowest (kJ/mol)
- 1: O1-C2-O3-H11 0°; C5-C6-C7-F8 -180° | 0.00
- 2: O1-C2-O3-H11 180°; C5-C6-C7-F8 -60° | 11.29

**CC(C)(C)c1cccc(/C=C/CCO)c1**

- 1: C1-C2-C5-C6 2°; C8-C9-C10-C11 2°; C10-C11-C12-C13 105°; C11-C12-C13-O14 -64°; C12-C13-O14-H34 50° | 0.00
- 2: C1-C2-C5-C6 60°; C8-C9-C10-C11 -10°; C10-C11-C12-C13 -104°; C11-C12-C13-O14 64°; C12-C13-O14-H34 -50° | 0.39
- 3: C1-C2-C5-C6 -2°; C8-C9-C10-C11 165°; C10-C11-C12-C13 -106°; C11-C12-C13-O14 64°; C12-C13-O14-H34 -50° | 0.61
- 4: C1-C2-C5-C6 180°; C8-C9-C10-C11 14°; C10-C11-C12-C13 121°; C11-C12-C13-O14 62°; C12-C13-O14-H34 -179° | 6.08
- 5: C1-C2-C5-C6 58°; C8-C9-C10-C11 18°; C10-C11-C12-C13 -13°; C11-C12-C13-O14 -66°; C12-C13-O14-H34 48° | 6.87

**CC(C)(C)c1cccc(/C=C\CCO)c1**

- 1: C1-C2-C5-C6 60°; C8-C9-C10-C11 -40°; C10-C11-C12-C13 111°; C11-C12-C13-O14 -62°; C12-C13-O14-H34 57° | 0.00
- 2: C1-C2-C5-C6 -7°; C8-C9-C10-C11 136°; C10-C11-C12-C13 108°; C11-C12-C13-O14 177°; C12-C13-O14-H34 59° | 4.11
- 3: C1-C2-C5-C6 119°; C8-C9-C10-C11 -44°; C10-C11-C12-C13 117°; C11-C12-C13-O14 -68°; C12-C13-O14-H34 176° | 6.10
- 4: C1-C2-C5-C6 -180°; C8-C9-C10-C11 138°; C10-C11-C12-C13 112°; C11-C12-C13-O14 62°; C12-C13-O14-H34 -179° | 6.28
- 5: C1-C2-C5-C6 0°; C8-C9-C10-C11 87°; C10-C11-C12-C13 104°; C11-C12-C13-O14 -63°; C12-C13-O14-H34 -49° | 8.05

**CC(C)c1cc(S)nc(CN)c1**

- 1: C1-C2-C4-C5 122°; C5-C6-S7-H21 -179°; N8-C9-C10-N11 54°; C9-C10-N11-H24 -54° | 0.00
- 2: C1-C2-C4-C5 125°; C5-C6-S7-H21 -180°; N8-C9-C10-N11 -163°; C9-C10-N11-H24 -171° | 1.35
- 3: C1-C2-C4-C5 62°; C5-C6-S7-H21 180°; N8-C9-C10-N11 -1°; C9-C10-N11-H24 57° | 3.38
- 4: C1-C2-C4-C5 118°; C5-C6-S7-H21 179°; N8-C9-C10-N11 0°; C9-C10-N11-H24 57° | 3.44

**C=CO[C@@H]([C@H](C)n1nnc(C(=O)[C@@H](F)/C=N/O)n1)C1(C(C)=O)CC1**

- 1: C1-C2-O3-C4 5°; C2-O3-C4-C5 152°; O3-C4-C5-C6 -68°; C4-C5-N7-N8 -97°; N9-C10-C11-O12 0°; hydrogen bond O17-H···O22 1.87 Å | 0.00
- 2: C1-C2-O3-C4 173°; C2-O3-C4-C5 143°; O3-C4-C5-C6 -59°; C4-C5-N7-N8 -91°; N9-C10-C11-O12 -10° | 15.75
- 3: C1-C2-O3-C4 7°; C2-O3-C4-C5 148°; O3-C4-C5-C6 -60°; C4-C5-N7-N8 89°; N9-C10-C11-O12 -12° | 21.44
- 4: C1-C2-O3-C4 -1°; C2-O3-C4-C5 129°; O3-C4-C5-C6 -73°; C4-C5-N7-N8 83°; N9-C10-C11-O12 8° | 25.00
- 5: C1-C2-O3-C4 161°; C2-O3-C4-C5 164°; O3-C4-C5-C6 -60°; C4-C5-N7-N8 -149°; N9-C10-C11-O12 -26° | 26.79

**C=CO[C@@H]([C@H](C)n1nnc(C(=O)[C@@H](F)/C=N\O)n1)C1(C(C)=O)CC1**

- 1: C1-C2-O3-C4 170°; C2-O3-C4-C5 144°; O3-C4-C5-C6 -58°; C4-C5-N7-N8 101°; N9-C10-C11-O12 170°; hydrogen bond O17-H···O22 2.04 Å | 0.00
- 2: C1-C2-O3-C4 171°; C2-O3-C4-C5 142°; O3-C4-C5-C6 -61°; C4-C5-N7-N8 91°; N9-C10-C11-O12 -175° | 12.32
- 3: C1-C2-O3-C4 6°; C2-O3-C4-C5 148°; O3-C4-C5-C6 -70°; C4-C5-N7-N8 -115°; N9-C10-C11-O12 170° | 14.92
- 4: C1-C2-O3-C4 1°; C2-O3-C4-C5 103°; O3-C4-C5-C6 61°; C4-C5-N7-N8 97°; N9-C10-C11-O12 -168° | 15.84
- 5: C1-C2-O3-C4 175°; C2-O3-C4-C5 -59°; O3-C4-C5-C6 -51°; C4-C5-N7-N8 -113°; N9-C10-C11-O12 171° | 22.80